# Computed enthalpies of isomers (gas phase, 298.15 K)

## C10H16N6O3 (±0.3 kcal/mol)

{"isomer": "CC(C)(C)[C@@H]1C[C@H]([N+](=O)[O-])[C@@H]1NC(=O)c1nn[nH]n1", "enthalpy_above_the_lowest_of_these_kcal_per_mol": 4.6}
{"isomer": "CC(C)(C)[C@@H]1C[C@@H]([N+](=O)[O-])[C@@H]1NC(=O)c1nn[nH]n1", "enthalpy_above_the_lowest_of_these_kcal_per_mol": 4.3}
{"isomer": "CC(C)(C)[C@@H]1C[C@@H]([N+](=O)[O-])[C@H]1NC(=O)c1nn[nH]n1", "enthalpy_above_the_lowest_of_these_kcal_per_mol": 0.6}
{"isomer": "CC(C)(C)[C@@H]1C[C@H]([N+](=O)[O-])[C@H]1NC(=O)c1nn[nH]n1", "enthalpy_above_the_lowest_of_these_kcal_per_mol": 0.0}

## C18H30N2OS (±0.3 kcal/mol)

{"isomer": "C[C@@H](n1ccc2c1CCSCC2)[C@]1(N(C)C)CCCCOC1", "enthalpy_above_the_lowest_of_these_kcal_per_mol": 5.0}
{"isomer": "C[C@@H](n1ccc2c1CCSCC2)[C@@]1(N(C)C)CCCCOC1", "enthalpy_above_the_lowest_of_these_kcal_per_mol": 0.0}

## C10H8BrNO (±0.2 kcal/mol)

{"isomer": "N#Cc1ccc(/C=C\\[C@@H](O)Br)cc1", "enthalpy_above_the_lowest_of_these_kcal_per_mol": 1.6}
{"isomer": "N#Cc1ccc(/C=C/[C@@H](O)Br)cc1", "enthalpy_above_the_lowest_of_these_kcal_per_mol": 0.0}

## C14H22 (±0.6 kcal/mol)

{"isomer": "CCCCCCCCc1ccccc1", "enthalpy_above_the_lowest_of_these_kcal_per_mol": 3.5}
{"isomer": "CC[C@@H](CCc1ccccc1)C(C)C", "enthalpy_above_the_lowest_of_these_kcal_per_mol": 3.1}
{"isomer": "CC(C)CCCCCc1ccccc1", "enthalpy_above_the_lowest_of_these_kcal_per_mol": 1.9}
{"isomer": "CC(C)CC[C@@H](C)Cc1ccccc1", "enthalpy_above_the_lowest_of_these_kcal_per_mol": 0.0}